Computed conformers (gas phase, atoms numbered as in the SMILES, hydrogens last, ±0.4 kJ/mol)

O=C(c1ccccc1CCO)[C@@H]1CC[C@H]2CNCN[C@H]2CC1:

{"conformer": "1", "shape": "O1-C2-C3-C4 137°; C7-C8-C9-C10 89°; C8-C9-C10-O11 65°; C9-C10-O11-H31 -174°; O1-C2-C12-C13 127°; C14 on C15 axial; C21 on C20 equatorial", "relative_energy_kj_per_mol": 0.00}
{"conformer": "2", "shape": "O1-C2-C3-C4 148°; C7-C8-C9-C10 99°; C8-C9-C10-O11 66°; C9-C10-O11-H31 50°; O1-C2-C12-C13 118°; hydrogen bond O11-H···O1 2.25 Å", "relative_energy_kj_per_mol": 9.51}
{"conformer": "3", "shape": "O1-C2-C3-C4 -137°; C7-C8-C9-C10 85°; C8-C9-C10-O11 -175°; C9-C10-O11-H31 -170°; O1-C2-C12-C13 15°", "relative_energy_kj_per_mol": 9.75}
{"conformer": "4", "shape": "O1-C2-C3-C4 -116°; C7-C8-C9-C10 -101°; C8-C9-C10-O11 63°; C9-C10-O11-H31 -177°; O1-C2-C12-C13 103°; C14 on C15 axial; C21 on C20 equatorial", "relative_energy_kj_per_mol": 10.37}
{"conformer": "5", "shape": "O1-C2-C3-C4 145°; C7-C8-C9-C10 107°; C8-C9-C10-O11 178°; C9-C10-O11-H31 -63°; O1-C2-C12-C13 115°", "relative_energy_kj_per_mol": 15.79}

C#C/C(=C/c1ccoc1N)[C@@H]1C[C@@H](C#C)CO1:

{"conformer": "1", "shape": "C3-C4-C5-C6 144°; O8-C9-N10-H22 -160°; C2-C3-C11-C12 38°; hydrogen bond N10-H···O17 1.94 Å", "relative_energy_kj_per_mol": 0.00}
{"conformer": "2", "shape": "C3-C4-C5-C6 144°; O8-C9-N10-H22 -160°; C2-C3-C11-C12 40°; hydrogen bond N10-H···O17 1.93 Å", "relative_energy_kj_per_mol": 1.75}
{"conformer": "3", "shape": "C3-C4-C5-C6 -27°; O8-C9-N10-H22 -169°; C2-C3-C11-C12 30°", "relative_energy_kj_per_mol": 9.61}
{"conformer": "4", "shape": "C3-C4-C5-C6 -25°; O8-C9-N10-H22 -40°; C2-C3-C11-C12 32°", "relative_energy_kj_per_mol": 12.65}

C#C/C(=C/c1ccoc1N)[C@@H]1C[C@H](C#C)CO1:

{"conformer": "1", "shape": "C3-C4-C5-C6 153°; O8-C9-N10-H22 33°; C2-C3-C11-C12 41°; hydrogen bond N10-H···O17 1.96 Å", "relative_energy_kj_per_mol": 0.00}
{"conformer": "2", "shape": "C3-C4-C5-C6 144°; O8-C9-N10-H22 -160°; C2-C3-C11-C12 41°; hydrogen bond N10-H···O17 1.94 Å", "relative_energy_kj_per_mol": 2.25}
{"conformer": "3", "shape": "C3-C4-C5-C6 -28°; O8-C9-N10-H22 18°; C2-C3-C11-C12 34°", "relative_energy_kj_per_mol": 11.58}
{"conformer": "4", "shape": "C3-C4-C5-C6 -137°; O8-C9-N10-H22 -32°; C2-C3-C11-C12 60°", "relative_energy_kj_per_mol": 12.95}
{"conformer": "5", "shape": "C3-C4-C5-C6 30°; O8-C9-N10-H22 -18°; C2-C3-C11-C12 69°", "relative_energy_kj_per_mol": 13.38}

C#C/C(=C\c1ccoc1N)[C@@H]1C[C@H](C#C)CO1:

{"conformer": "1", "shape": "C3-C4-C5-C6 152°; O8-C9-N10-H22 -144°; C2-C3-C11-C12 62°", "relative_energy_kj_per_mol": 0.00}
{"conformer": "2", "shape": "C3-C4-C5-C6 2°; O8-C9-N10-H22 162°; C2-C3-C11-C12 -62°", "relative_energy_kj_per_mol": 2.20}
{"conformer": "3", "shape": "C3-C4-C5-C6 -7°; O8-C9-N10-H22 148°; C2-C3-C11-C12 57°", "relative_energy_kj_per_mol": 2.50}
{"conformer": "4", "shape": "C3-C4-C5-C6 -7°; O8-C9-N10-H22 -166°; C2-C3-C11-C12 -72°", "relative_energy_kj_per_mol": 3.08}
{"conformer": "5", "shape": "C3-C4-C5-C6 9°; O8-C9-N10-H22 -147°; C2-C3-C11-C12 58°", "relative_energy_kj_per_mol": 3.40}

C=C/C=N/OC(=O)C[Si](C)(C)C:

{"conformer": "1", "shape": "C1-C2-C3-N4 180°; C3-N4-O5-C6 -176°; N4-O5-C6-O7 5°; O5-C6-C8-Si9 96°; C6-C8-Si9-C10 -173°", "relative_energy_kj_per_mol": 0.00}
{"conformer": "2", "shape": "C1-C2-C3-N4 -180°; C3-N4-O5-C6 -173°; N4-O5-C6-O7 6°; O5-C6-C8-Si9 98°; C6-C8-Si9-C10 -53°", "relative_energy_kj_per_mol": 0.03}
{"conformer": "3", "shape": "C1-C2-C3-N4 180°; C3-N4-O5-C6 -178°; N4-O5-C6-O7 4°; O5-C6-C8-Si9 94°; C6-C8-Si9-C10 -57°", "relative_energy_kj_per_mol": 0.04}
{"conformer": "4", "shape": "C1-C2-C3-N4 180°; C3-N4-O5-C6 177°; N4-O5-C6-O7 179°; O5-C6-C8-Si9 -91°; C6-C8-Si9-C10 -61°", "relative_energy_kj_per_mol": 0.10}
{"conformer": "5", "shape": "C1-C2-C3-N4 -180°; C3-N4-O5-C6 179°; N4-O5-C6-O7 175°; O5-C6-C8-Si9 80°; C6-C8-Si9-C10 117°", "relative_energy_kj_per_mol": 1.52}

C=C[C@@H](F)OC/C=C/C=O:

{"conformer": "1", "shape": "C1-C2-C3-F4 7°; C2-C3-O5-C6 173°; C3-O5-C6-C7 -175°; O5-C6-C7-C8 0°; C7-C8-C9-O10 -179°", "relative_energy_kj_per_mol": 0.00}
{"conformer": "2", "shape": "C1-C2-C3-F4 115°; C2-C3-O5-C6 172°; C3-O5-C6-C7 -74°; O5-C6-C7-C8 127°; C7-C8-C9-O10 -180°", "relative_energy_kj_per_mol": 1.31}
{"conformer": "3", "shape": "C1-C2-C3-F4 114°; C2-C3-O5-C6 175°; C3-O5-C6-C7 -169°; O5-C6-C7-C8 -134°; C7-C8-C9-O10 179°", "relative_energy_kj_per_mol": 1.95}
{"conformer": "4", "shape": "C1-C2-C3-F4 115°; C2-C3-O5-C6 175°; C3-O5-C6-C7 -178°; O5-C6-C7-C8 134°; C7-C8-C9-O10 -178°", "relative_energy_kj_per_mol": 2.07}
{"conformer": "5", "shape": "C1-C2-C3-F4 -131°; C2-C3-O5-C6 170°; C3-O5-C6-C7 -74°; O5-C6-C7-C8 129°; C7-C8-C9-O10 -179°", "relative_energy_kj_per_mol": 3.00}